Computed enthalpies of isomers (isolated molecules, 298.15 K):

C12H23N3 (±0.011 eV)

| isomer | ΔH relative to the lowest isomer listed (eV) |
| --- | --- |
| C1CN[C@@]23CNCC[C@@H]2CNCC[C@@H]3C1 | 0.000 |
| C1CN[C@@]23CNCC[C@H]2CNCC[C@H]3C1 | 0.034 |
| C1CN[C@@]23CNCC[C@@H]2CNCC[C@H]3C1 | 0.144 |
| C1CN[C@@]23CNCC[C@H]2CNCC[C@@H]3C1 | 0.154 |

C12H11F3O (±0.03 eV)

| isomer | ΔH relative to the lowest isomer listed (eV) |
| --- | --- |
| CCCC(=C=O)c1ccc(C(F)(F)F)cc1 | 0.000 |
| C=C(/C=C/c1ccc(C)cc1)OC(F)(F)F | 0.160 |
| C=C(/C=C/OC(F)(F)F)c1ccc(C)cc1 | 0.295 |
| C=C(/C=C/Cc1ccccc1)OC(F)(F)F | 0.360 |
| C=COCC(=C)c1ccc(C(F)(F)F)cc1 | 0.806 |

C7H12N8O3 (±0.012 eV)

| isomer | ΔH relative to the lowest isomer listed (eV) |
| --- | --- |
| COCC(=O)N[C@@](N)(OC#N)[C@H](N)c1nnn[nH]1 | 0.000 |
| COCC(=O)N[C@@](N)(OC#N)[C@@H](N)c1nnn[nH]1 | 0.034 |